Relaxed molecules: calculated positions (Å); atoms in the order of the SMILES, hydrogens last

atom,x (Å),y (Å),z (Å)
C1,1.615,-2.295,-2.630
C2,1.818,-1.406,-1.438
O3,2.252,-1.817,-0.384
C4,1.463,0.059,-1.616
C5,1.044,0.687,-0.302
C6,-0.249,0.065,0.172
O7,-0.853,-0.755,-0.494
N8,-0.714,0.456,1.410
C9,-0.173,1.599,2.128
C10,-1.994,-0.008,1.775
N11,-3.114,0.874,1.220
O12,-2.811,1.812,0.506
O13,-4.240,0.557,1.555
H14,2.044,-3.275,-2.449
H15,2.054,-1.845,-3.521
H16,0.542,-2.385,-2.805
H17,2.353,0.560,-2.005
H18,0.679,0.158,-2.363
H19,1.818,0.521,0.449
H20,0.904,1.764,-0.405
H21,0.911,1.590,2.088
H22,-0.546,2.541,1.724
H23,-0.470,1.523,3.171
H24,-2.190,-0.989,1.360
H25,-2.144,0.006,2.850

Bonds of each atom but hydrogen, with their lengths:
C1: C2 1.501, H14 1.085, H15 1.090, H16 1.091
C2: C1 1.501, O3 1.212, C4 1.518
O3: C2 1.212
C4: C2 1.518, C5 1.515, H17 1.093, H18 1.087
C5: C4 1.515, C6 1.511, H19 1.091, H20 1.091
C6: C5 1.511, O7 1.217, N8 1.379
O7: C6 1.217
N8: C6 1.379, C9 1.454, C10 1.410
C9: N8 1.454, H21 1.085, H22 1.091, H23 1.087
C10: N8 1.410, N11 1.530, H24 1.083, H25 1.086
N11: C10 1.530, O12 1.217, O13 1.217
O12: N11 1.217
O13: N11 1.217

Double bonds: C2=O3, C6=O7, N11=O12

SMILES: CC(=O)CCC(=O)N(C)C[N+](=O)[O-]


atom,x (Å),y (Å),z (Å)
C1,2.627,1.232,-0.584
C2,2.067,0.816,0.554
C3,0.736,0.229,0.631
C4,-0.206,-0.029,-0.412
C5,-1.253,-0.578,0.240
C6,-2.580,-1.102,-0.174
Cl7,-2.824,-0.923,-1.920
O8,-1.001,-0.658,1.559
N9,0.271,-0.142,1.801
H10,2.114,1.155,-1.531
H11,3.617,1.661,-0.589
H12,2.591,0.900,1.496
H13,-0.119,0.160,-1.465
H14,-3.377,-0.563,0.330
H15,-2.663,-2.159,0.066

Bonds of each atom but hydrogen, with their lengths:
C1: C2 1.335, H10 1.080, H11 1.079
C2: C1 1.335, C3 1.457, H12 1.081
C3: C2 1.457, C4 1.429, N9 1.313
C4: C3 1.429, C5 1.350, H13 1.073
C5: C4 1.350, C6 1.486, O8 1.345
C6: C5 1.486, Cl7 1.772, H14 1.086, H15 1.087
Cl7: C6 1.772
O8: C5 1.345, N9 1.394
N9: C3 1.313, O8 1.394

Double bond: C1=C2
Aromatic bonds: C3:C4, C3:N9, C4:C5, C5:O8, O8:N9

SMILES: C=Cc1cc(CCl)on1


atom,x (Å),y (Å),z (Å)
O1,-3.680,-0.841,-2.649
C2,-3.860,0.145,-1.974
C3,-2.866,0.695,-1.026
C4,-3.166,1.853,-0.314
C5,-2.236,2.369,0.582
C6,-1.018,1.728,0.761
C7,-0.706,0.562,0.049
C8,0.596,-0.112,0.243
C9,1.179,-0.187,1.512
C10,2.399,-0.819,1.698
C11,3.033,-1.373,0.598
N12,4.325,-2.042,0.787
O13,4.880,-2.492,-0.204
O14,4.769,-2.106,1.925
C15,2.486,-1.318,-0.674
C16,1.264,-0.686,-0.843
C17,-1.642,0.054,-0.846
H18,-4.809,0.708,-2.035
H19,-4.119,2.344,-0.463
H20,-2.454,3.273,1.132
H21,-0.290,2.146,1.441
H22,0.662,0.230,2.364
H23,2.856,-0.895,2.672
H24,3.017,-1.755,-1.505
H25,0.832,-0.619,-1.832
H26,-1.452,-0.855,-1.400

Bonds of each atom but hydrogen, with their lengths:
O1: C2 1.208
C2: O1 1.208, C3 1.480, H18 1.105
C3: C2 1.480, C4 1.392, C17 1.393
C4: C3 1.392, C5 1.391, H19 1.082
C5: C4 1.391, C6 1.388, H20 1.080
C6: C5 1.388, C7 1.401, H21 1.080
C7: C6 1.401, C8 1.479, C17 1.391
C8: C7 1.479, C9 1.399, C16 1.398
C9: C8 1.399, C10 1.387, H22 1.080
C10: C9 1.387, C11 1.385, H23 1.079
C11: C10 1.385, N12 1.467, C15 1.386
N12: C11 1.467, O13 1.222, O14 1.223
O13: N12 1.222
O14: N12 1.223
C15: C11 1.386, C16 1.386, H24 1.079
C16: C8 1.398, C15 1.386, H25 1.081
C17: C3 1.393, C7 1.391, H26 1.081

Double bonds: O1=C2, N12=O13
Aromatic bonds: C3:C4, C3:C17, C4:C5, C5:C6, C6:C7, C7:C17, C8:C9, C8:C16, C9:C10, C10:C11, C11:C15, C15:C16

SMILES: O=Cc1cccc(-c2ccc([N+](=O)[O-])cc2)c1